# Enthalpies of homolysis (calculated, gas phase, 298.15 K, ±0.5 kcal/mol)

## CP(C)CC(N)(O)c1ccco1

| bond | radicals formed | enthalpy of homolysis (kcal/mol) |
| --- | --- | --- |
| C-P | [CH3] + C[P]CC(N)(O)c1ccco1 | 75.5 |
| C-P | C[P]C + [CH2]C(N)(O)c1ccco1 | 75.4 |
| C-C | [CH2]P(C)C + N[C](O)c1ccco1 | 69.5 |
| C-N | CP(C)C[C](O)c1ccco1 + [NH2] | 73.6 |
| C-O | CP(C)C[C](N)c1ccco1 + [OH] | 80.2 |
| C-C | CP(C)C[C](N)O + [c]1ccco1 | 106.3 |
| C-H | [CH2]P(C)CC(N)(O)c1ccco1 + [H] | 98.1 |
| C-H | CP(C)[CH]C(N)(O)c1ccco1 + [H] | 97.6 |
| N-H | CP(C)CC([NH])(O)c1ccco1 + [H] | 103.6 |
| O-H | CP(C)CC(N)([O])c1ccco1 + [H] | 105.8 |
| C-H | CP(C)CC(N)(O)c1[c]cco1 + [H] | 120.6 |
| C-H | CP(C)CC(N)(O)c1c[c]co1 + [H] | 119.7 |
| C-H | CP(C)CC(N)(O)c1cc[c]o1 + [H] | 120.0 |

## N#Cc1ccc(Br)cc1

| bond | radicals formed | enthalpy of homolysis (kcal/mol) |
| --- | --- | --- |
| C-C | [C]#N + Brc1cc[c]cc1 | 133.4 |
| C-Br | N#Cc1cc[c]cc1 + [Br] | 81.7 |
| C-H | N#Cc1[c]cc(Br)cc1 + [H] | 114.7 |
| C-H | N#Cc1c[c]c(Br)cc1 + [H] | 114.7 |

## COc1cc(C(C)=O)n[nH]1

| bond | radicals formed | enthalpy of homolysis (kcal/mol) |
| --- | --- | --- |
| C-O | [CH3] + CC(=O)c1cc([O])[nH]n1 | 57.6 |
| C-O | C[O] + CC(=O)c1c[c][nH]n1 | 108.2 |
| C-C | COc1c[c]n[nH]1 + C[C]=O | 104.1 |
| C-C | COc1cc([C]=O)n[nH]1 + [CH3] | 87.6 |
| C-H | [CH2]Oc1cc(C(C)=O)n[nH]1 + [H] | 99.5 |
| C-H | COc1[c]c(C(C)=O)n[nH]1 + [H] | 122.4 |
| C-H | [CH2]C(=O)c1cc(OC)[nH]n1 + [H] | 95.9 |
| N-H | COC1=CC(C(C)=O)=N[N]1 + [H] | 97.0 |

## CC(=O)CS(=O)(=O)O

| bond | radicals formed | enthalpy of homolysis (kcal/mol) |
| --- | --- | --- |
| C-C | [CH3] + O=[C]CS(=O)(=O)O | 88.5 |
| C-C | C[C]=O + [CH2]S(=O)(=O)O | 86.7 |
| C-S | [CH2]C(C)=O + O=[S](=O)O | 73.1 |
| O-S | CC(=O)C[S](=O)=O + [OH] | 93.2 |
| C-H | [CH2]C(=O)CS(=O)(=O)O + [H] | 96.4 |
| C-H | CC(=O)[CH]S(=O)(=O)O + [H] | 97.3 |
| O-H | CC(=O)CS([O])(=O)=O + [H] | 112.7 |